## Binding of pairs of molecules, computed (isolated molecules, best geometry found, against the relaxed molecules far apart, from a machine-learned potential, ±0.4 kJ/mol)

pair                                       energy gained on contact (kJ/mol)
C[C@@H](Br)CCl with F (hydrogen fluoride)  19.3

13
C[C@@H](Br)CCl and F, energy gained on contact 19.3 kJ/mol
C -0.793 1.257 -0.641
C 0.242 0.557 0.209
Br 0.877 1.776 1.604
C -0.274 -0.653 0.955
Cl -0.809 -1.926 -0.203
H -1.650 1.550 -0.037
H -0.369 2.146 -1.098
H -1.131 0.586 -1.430
H 1.131 0.301 -0.359
H 0.499 -1.104 1.568
H -1.140 -0.408 1.561
F 2.153 -1.929 -1.129
H 1.264 -2.152 -1.000